Heats of reaction, computed (gas phase, 298.15 K, from a machine-learned potential, ±0.6 kcal/mol):

reaction                                                                  type                                heat of reaction (kcal/mol)  ΔG (kcal/mol)
CP(C)c1ncncn1 + chlorine, ClCl ⇌ CP(CCl)c1ncncn1 + hydrogen chloride, Cl  chlorination of a saturated carbon  -26.7                        -25.9